**Calculated conformers (isolated molecules, atoms numbered as in the SMILES, hydrogens last, ±0.1 kcal/mol)**

C=C(S)CO/C=C/NC(C)=O

| conformer | shape | energy above the lowest (kcal/mol) |
| --- | --- | --- |
| 1 | C1-C2-S3-H14 -161°; C1-C2-C4-O5 138°; C2-C4-O5-C6 -73°; C4-O5-C6-C7 0°; C6-C7-N8-C9 177° | 0.00 |
| 2 | C1-C2-S3-H14 -151°; C1-C2-C4-O5 128°; C2-C4-O5-C6 179°; C4-O5-C6-C7 1°; C6-C7-N8-C9 180° | 0.02 |
| 3 | C1-C2-S3-H14 -162°; C1-C2-C4-O5 131°; C2-C4-O5-C6 -64°; C4-O5-C6-C7 -144°; C6-C7-N8-C9 -177° | 0.73 |
| 4 | C1-C2-S3-H14 141°; C1-C2-C4-O5 -11°; C2-C4-O5-C6 -82°; C4-O5-C6-C7 9°; C6-C7-N8-C9 178° | 0.97 |
| 5 | C1-C2-S3-H14 152°; C1-C2-C4-O5 -130°; C2-C4-O5-C6 -177°; C4-O5-C6-C7 -2°; C6-C7-N8-C9 -1° | 1.33 |

N#C[C@](O)(Cc1ccc(N)cc1)C(N)=O

| conformer | shape | energy above the lowest (kcal/mol) |
| --- | --- | --- |
| 1 | C2-C3-O4-H16 133°; C2-C3-C5-C6 -61°; C3-C5-C6-C7 -99°; C8-C9-N10-H21 -157°; C2-C3-C13-N14 41°; hydrogen bond O4-H···O15 1.95 Å | 0.00 |
| 2 | C2-C3-O4-H16 -76°; C2-C3-C5-C6 68°; C3-C5-C6-C7 -84°; C8-C9-N10-H21 -25°; C2-C3-C13-N14 -123° | 0.93 |
| 3 | C2-C3-O4-H16 130°; C2-C3-C5-C6 -175°; C3-C5-C6-C7 -81°; C8-C9-N10-H21 -157°; C2-C3-C13-N14 50°; hydrogen bond O4-H···O15 1.94 Å | 1.01 |
| 4 | C2-C3-O4-H16 -156°; C2-C3-C5-C6 172°; C3-C5-C6-C7 85°; C8-C9-N10-H21 157°; C2-C3-C13-N14 -105° | 1.27 |
| 5 | C2-C3-O4-H16 44°; C2-C3-C5-C6 -175°; C3-C5-C6-C7 -82°; C8-C9-N10-H21 -156°; C2-C3-C13-N14 -132° | 2.72 |

C=CC=C=CC[S@](C)=O

| conformer | shape | energy above the lowest (kcal/mol) |
| --- | --- | --- |
| 1 | C1-C2-C3-C4 179°; C4-C5-C6-S7 -118°; C5-C6-S7-C8 62° | 0.00 |
| 2 | C1-C2-C3-C4 179°; C4-C5-C6-S7 108°; C5-C6-S7-C8 -74° | 0.47 |
| 3 | C1-C2-C3-C4 179°; C4-C5-C6-S7 118°; C5-C6-S7-C8 175° | 0.77 |
| 4 | C1-C2-C3-C4 -179°; C4-C5-C6-S7 116°; C5-C6-S7-C8 174° | 0.83 |
| 5 | C1-C2-C3-C4 -179°; C4-C5-C6-S7 -90°; C5-C6-S7-C8 -62° | 0.99 |

19
C=CC=C=CC[S@](C)=O conformer 1, 0.00 kcal/mol
C -1.997 -2.309 2.189
C -1.219 -1.399 1.594
C -1.746 -0.233 0.893
C -0.985 0.671 0.316
C -0.226 1.557 -0.275
C 0.210 1.432 -1.700
S 2.021 1.313 -1.864
C 2.231 -0.217 -0.951
O 2.592 2.393 -1.025
H -3.075 -2.218 2.175
H -1.573 -3.160 2.700
H -0.142 -1.504 1.620
H -2.824 -0.114 0.855
H 0.138 2.417 0.274
H -0.225 0.563 -2.194
H -0.041 2.329 -2.267
H 1.714 -1.023 -1.469
H 3.300 -0.413 -0.928
H 1.846 -0.086 0.057

19
C=CC=C=CC[S@](C)=O conformer 2, 0.47 kcal/mol
C -1.721 3.293 1.586
C -1.664 1.984 1.324
C -0.407 1.268 1.137
C -0.328 -0.021 0.889
C -0.264 -1.301 0.625
C -0.255 -1.855 -0.766
S 1.378 -2.519 -1.225
C 2.184 -0.930 -1.441
O 1.221 -3.100 -2.579
H -0.820 3.886 1.671
H -2.665 3.798 1.722
H -2.574 1.402 1.243
H 0.511 1.842 1.213
H -0.192 -2.008 1.445
H -0.914 -2.719 -0.857
H -0.528 -1.115 -1.517
H 2.161 -0.377 -0.505
H 3.210 -1.135 -1.734
H 1.666 -0.392 -2.233

19
C=CC=C=CC[S@](C)=O conformer 3, 0.77 kcal/mol
C -1.109 2.822 -3.154
C -0.759 2.250 -1.998
C -1.553 1.211 -1.351
C -1.208 0.631 -0.223
C -0.857 0.044 0.892
C -0.005 -1.187 0.931
S 1.538 -0.816 1.815
C 2.164 -2.499 1.796
O 1.148 -0.521 3.214
H -2.014 2.532 -3.671
H -0.499 3.590 -3.605
H 0.149 2.552 -1.492
H -2.476 0.909 -1.835
H -1.166 0.454 1.847
H -0.487 -1.987 1.498
H 0.251 -1.532 -0.070
H 2.341 -2.811 0.768
H 1.441 -3.148 2.288
H 3.099 -2.494 2.350

19
C=CC=C=CC[S@](C)=O conformer 4, 0.83 kcal/mol
C 2.502 0.824 3.654
C 2.058 0.903 2.395
C 0.645 0.827 2.043
C 0.199 0.887 0.808
C -0.218 0.936 -0.431
C -0.407 -0.286 -1.276
S -2.166 -0.451 -1.697
C -1.953 -1.848 -2.806
O -2.496 0.718 -2.546
H 3.556 0.884 3.880
H 1.817 0.698 4.481
H 2.756 1.030 1.577
H -0.070 0.717 2.852
H -0.475 1.887 -0.883
H 0.121 -0.198 -2.227
H -0.097 -1.189 -0.751
H -1.559 -2.699 -2.253
H -1.281 -1.553 -3.611
H -2.934 -2.086 -3.208

FC/C=C\c1cccc(-c2ccccc2)c1

| conformer | shape | energy above the lowest (kcal/mol) |
| --- | --- | --- |
| 1 | F1-C2-C3-C4 -96°; C3-C4-C5-C6 -140°; C8-C9-C10-C11 145° | 0.00 |
| 2 | F1-C2-C3-C4 96°; C3-C4-C5-C6 143°; C8-C9-C10-C11 -39° | 0.25 |
| 3 | F1-C2-C3-C4 -95°; C3-C4-C5-C6 40°; C8-C9-C10-C11 -141° | 0.33 |
| 4 | F1-C2-C3-C4 -141°; C3-C4-C5-C6 -38°; C8-C9-C10-C11 -39° | 0.42 |
| 5 | F1-C2-C3-C4 -143°; C3-C4-C5-C6 -35°; C8-C9-C10-C11 -141° | 0.47 |

CS[C@]1(N)C[C@H](NN)C[C@H](P(C)C)[C@@H]1NC(C)=O

| conformer | shape | energy above the lowest (kcal/mol) |
| --- | --- | --- |
| 1 | C1-S2-C3-N4 -56°; S2-C3-N4-H22 -52°; C5-C6-N7-N8 74°; C6-N7-N8-H28 30°; C9-C10-P11-C12 178°; S2 on C3 equatorial; N4 on C3 axial; N7 on C6 equatorial; P11 on C10 equatorial; N15 on C14 axial | 0.00 |
| 2 | C1-S2-C3-N4 -55°; S2-C3-N4-H22 -56°; C5-C6-N7-N8 71°; C6-N7-N8-H28 -155°; C9-C10-P11-C12 178°; S2 on C3 equatorial; N4 on C3 axial; N7 on C6 equatorial; P11 on C10 equatorial; N15 on C14 axial | 0.31 |
| 3 | C1-S2-C3-N4 49°; S2-C3-N4-H22 50°; C5-C6-N7-N8 75°; C6-N7-N8-H28 30°; C9-C10-P11-C12 171°; S2 on C3 equatorial; N4 on C3 axial; N7 on C6 equatorial; P11 on C10 equatorial; N15 on C14 axial | 2.20 |
| 4 | C1-S2-C3-N4 -53°; S2-C3-N4-H22 -53°; C5-C6-N7-N8 176°; C6-N7-N8-H28 -78°; C9-C10-P11-C12 179°; S2 on C3 equatorial; N4 on C3 axial; N7 on C6 equatorial; P11 on C10 equatorial; N15 on C14 axial | 3.52 |
| 5 | C1-S2-C3-N4 -54°; S2-C3-N4-H22 -174°; C5-C6-N7-N8 175°; C6-N7-N8-H28 33°; C9-C10-P11-C12 180°; S2 on C3 equatorial; N4 on C3 axial; N7 on C6 equatorial; P11 on C10 equatorial; N15 on C14 axial | 5.32 |

CS[C@]1(N)C[C@@H](NN)C[C@H](P(C)C)[C@@H]1NC(C)=O

| conformer | shape | energy above the lowest (kcal/mol) |
| --- | --- | --- |
| 1 | C1-S2-C3-N4 -57°; S2-C3-N4-H22 -40°; C5-C6-N7-N8 -69°; C6-N7-N8-H28 87°; C9-C10-P11-C12 77°; S2 on C3 equatorial; N4 on C3 axial; N7 on C6 axial; P11 on C10 equatorial; N15 on C14 axial | 0.00 |
| 2 | C1-S2-C3-N4 51°; S2-C3-N4-H22 48°; C5-C6-N7-N8 -177°; C6-N7-N8-H28 149°; C9-C10-P11-C12 72°; S2 on C3 equatorial; N4 on C3 axial; N7 on C6 axial; P11 on C10 equatorial; N15 on C14 axial; hydrogen bond N7-H···N4 2.22 Å | 0.76 |
| 3 | C1-S2-C3-N4 55°; S2-C3-N4-H22 63°; C5-C6-N7-N8 -67°; C6-N7-N8-H28 86°; C9-C10-P11-C12 69°; S2 on C3 equatorial; N4 on C3 axial; N7 on C6 axial; P11 on C10 equatorial; N15 on C14 axial | 3.50 |
| 4 | C1-S2-C3-N4 55°; S2-C3-N4-H22 -88°; C5-C6-N7-N8 -63°; C6-N7-N8-H28 161°; C9-C10-P11-C12 72°; S2 on C3 equatorial; N4 on C3 axial; N7 on C6 axial; P11 on C10 equatorial; N15 on C14 axial | 4.17 |
| 5 | C1-S2-C3-N4 -55°; S2-C3-N4-H22 62°; C5-C6-N7-N8 70°; C6-N7-N8-H28 -154°; C9-C10-P11-C12 172° | 5.25 |